Calculated positions (Å), relaxed positions (Å), forces (eV/Å, ±0.009) and work on the way back, half of force times distance (eV), distorted molecules. Atoms in the order of the SMILES, hydrogens last

## O=C1[C@H](Cc2ccccc2)CC[C@@H]1[C@H]1CO1

32
positions, relaxed positions, forces, work
O 1.50 -2.45 0.73 1.45 -2.55 0.73 -3.43 -1.37 0.13 0.15
C 0.31 -2.16 0.39 0.41 -2.05 0.40 8.78 3.99 -1.13 0.65
C 0.37 -0.84 -0.40 0.26 -0.75 -0.37 -5.72 0.33 1.21 0.35
C 1.10 0.28 0.31 1.18 0.34 0.17 2.75 0.77 -4.73 0.46
C 1.00 1.55 -0.63 1.11 1.60 -0.66 -1.08 -0.84 2.60 -0.12
C 1.61 1.75 -1.77 1.76 1.67 -1.89 6.75 -3.94 -9.02 1.21
C 1.65 2.80 -2.74 1.66 2.80 -2.68 -5.59 0.34 10.11 0.28
C 0.87 3.90 -2.09 0.90 3.89 -2.25 10.20 3.06 -20.92 1.81
C 0.31 3.79 -1.08 0.25 3.83 -1.02 -11.04 5.94 13.37 0.85
C 0.30 2.68 -0.42 0.36 2.69 -0.23 -2.54 -4.85 10.16 0.86
C -1.38 -0.42 -0.37 -1.24 -0.45 -0.31 5.57 -4.45 3.03 0.55
C -1.92 -1.82 -0.34 -1.89 -1.84 -0.25 -0.29 0.36 3.50 0.15
C -0.96 -2.61 0.69 -0.98 -2.64 0.67 -3.17 -4.76 -3.63 0.14
C -1.28 -2.44 2.04 -1.33 -2.43 2.13 -3.25 -0.67 4.44 0.28
C -0.36 -2.53 3.23 -0.36 -2.51 3.21 -2.85 2.27 -4.45 0.07
O -0.96 -1.24 2.62 -0.82 -1.23 2.73 2.01 0.14 1.44 0.22
H 0.53 -1.14 -1.43 0.54 -0.98 -1.40 0.86 0.71 -0.29 0.06
H 2.17 -0.04 0.25 2.20 -0.05 0.18 -0.60 0.48 0.42 -0.03
H 0.89 0.51 1.31 0.91 0.55 1.20 -0.98 -0.05 1.25 -0.08
H 2.31 0.86 -2.24 2.35 0.83 -2.23 -1.53 1.55 1.55 -0.05
H 2.21 2.83 -3.53 2.17 2.84 -3.63 2.84 0.16 -4.36 0.16
H 0.84 4.80 -2.82 0.83 4.78 -2.87 -0.16 -1.09 1.88 -0.04
H -0.40 4.76 -0.64 -0.33 4.67 -0.68 2.15 -2.86 -1.15 0.23
H -0.13 2.57 0.71 -0.15 2.65 0.72 0.10 1.12 -2.57 0.03
H -1.45 0.06 0.57 -1.46 0.10 0.61 -0.50 0.42 0.68 0.02
H -1.67 0.13 -1.12 -1.58 0.15 -1.15 -1.52 3.18 -4.27 0.03
H -2.90 -1.70 0.16 -2.92 -1.81 0.10 0.01 -0.99 -0.76 0.08
H -1.90 -2.37 -1.24 -1.89 -2.28 -1.25 -0.38 -0.19 -1.06 -0.01
H -1.03 -3.78 0.45 -0.98 -3.71 0.47 0.13 2.13 0.47 0.08
H -2.33 -2.70 2.27 -2.37 -2.63 2.37 0.56 -0.18 -0.26 -0.03
H -0.68 -2.67 4.17 -0.70 -2.77 4.20 -1.33 -0.67 2.89 0.09
H 0.58 -2.76 2.95 0.68 -2.73 2.97 3.27 -0.04 -0.53 0.16

Sum of the work: 8.62 eV. Energy above the relaxed shape: 8.36 eV

## CS(=O)(=O)C1CCCC1

21
positions, relaxed positions, forces, work
C 2.26 -0.59 -1.58 2.24 -0.63 -1.56 -0.58 -1.99 1.43 0.06
S 0.51 -0.34 -1.65 0.50 -0.35 -1.66 -0.08 -1.14 0.03 0.01
O -0.06 -1.34 -2.50 -0.06 -1.36 -2.50 0.09 -0.22 -0.08 0.00
O 0.30 1.03 -1.97 0.29 1.04 -1.98 -0.20 1.58 -0.34 0.01
C -0.09 -0.61 0.00 -0.07 -0.63 0.00 1.92 -1.86 0.53 0.04
C -1.57 -0.40 0.07 -1.60 -0.39 0.05 -2.02 0.82 -1.20 0.05
C -1.72 0.92 0.84 -1.76 0.89 0.87 -2.36 -2.22 2.01 0.11
C -0.63 0.80 1.86 -0.62 0.81 1.88 1.03 0.93 1.87 0.03
C 0.57 0.34 1.03 0.56 0.33 1.03 0.11 0.22 -0.24 0.00
H 2.45 -1.65 -1.24 2.42 -1.66 -1.23 -0.24 1.03 -0.35 0.00
H 2.69 0.08 -0.87 2.69 0.08 -0.88 0.30 0.51 0.26 0.00
H 2.63 -0.47 -2.56 2.62 -0.49 -2.57 0.39 0.31 -1.12 0.00
H 0.17 -1.69 0.21 0.17 -1.68 0.21 -0.20 1.07 -0.27 0.01
H -2.10 -1.22 0.58 -2.07 -1.23 0.57 0.49 0.35 -0.04 0.01
H -2.08 -0.33 -0.93 -2.04 -0.33 -0.94 0.67 -0.18 0.81 0.01
H -2.74 0.96 1.34 -2.74 0.97 1.34 1.09 0.10 -0.61 0.00
H -1.63 1.76 0.24 -1.61 1.76 0.23 0.40 1.49 -1.28 0.01
H -0.40 1.76 2.42 -0.41 1.75 2.39 -0.29 -1.04 -0.68 0.02
H -0.87 0.04 2.65 -0.85 0.06 2.64 0.08 0.53 -0.77 0.01
H 1.38 -0.13 1.61 1.36 -0.14 1.60 -0.39 0.09 -0.25 0.00
H 1.00 1.21 0.49 0.98 1.19 0.50 -0.22 -0.40 0.29 0.01

Sum of the work: 0.37 eV. Energy above the relaxed shape: 0.38 eV